# Calculated bonds broken and formed (isolated molecules, 298.15 K, bond dissociation enthalpies in kcal/mol, ±0.5 kcal/mol)

CS(=O)CC(=O)O + chlorine, ClCl -> CS(=O)C(Cl)C(=O)O + hydrogen chloride, Cl
Broken: C-H in CS(=O)CC(=O)O 97.2, Cl-Cl in chlorine, ClCl 57.8
Formed: C-Cl in CS(=O)C(Cl)C(=O)O 75.6, H-Cl in hydrogen chloride, Cl 103.0
ΔH = 155.0 - 178.6 = -23.6 kcal/mol

C[Si](C)(C)CC(=O)O + hydrogen fluoride, F -> O=C(O)F + C[Si](C)(C)C
Broken: C-C in C[Si](C)(C)CC(=O)O 93.8, F-H in hydrogen fluoride, F 136.3
Formed: C-F in O=C(O)F 121.6, C-H in C[Si](C)(C)C 101.4
ΔH = 230.1 - 223.0 = 7.1 kcal/mol

N#CCC(=O)O + chlorine, ClCl -> N#CC(Cl)C(=O)O + hydrogen chloride, Cl
Broken: C-H in N#CCC(=O)O 90.9, Cl-Cl in chlorine, ClCl 57.8
Formed: C-Cl in N#CC(Cl)C(=O)O 64.5, H-Cl in hydrogen chloride, Cl 103.0
ΔH = 148.7 - 167.5 = -18.8 kcal/mol

N#Cc1ccc(CC(=O)O)cc1 + methane, C -> acetonitrile, CC#N + carboxymethylbenzene, O=C(O)Cc1ccccc1
Broken: C-C in N#Cc1ccc(CC(=O)O)cc1 133.8, C-H in methane, C 104.7
Formed: C-C in acetonitrile, CC#N 122.3, C-H in carboxymethylbenzene, O=C(O)Cc1ccccc1 113.0
ΔH = 238.5 - 235.3 = 3.2 kcal/mol